Heats of reaction (calculated, gas phase, 298.15 K, ±0.02 eV)

reaction	ΔH (eV)	ΔG (eV)	log10 K
C=CC(S)SC#N + C (methane) ⇌ C=CC (propene) + N#CSCS	0.190	0.108	-1.8
C=CC(S)SC#N + Cl (hydrogen chloride) ⇌ N#CSC(S)CCCl	-0.690	-0.201	3.4
C=CC(S)SC#N + ClCl (chlorine) ⇌ C=CC(S)(Cl)SC#N + Cl (hydrogen chloride)	-1.053	-1.007	17.0
C=CC(S)SC#N + C=CC=C (1,3-butadiene) ⇌ N#CSC(S)C1CC=CCC1	-1.741	-1.060	17.9
C=CC(S)SC#N + OO (hydrogen peroxide) ⇌ C=CC(S)S(=O)C#N + O (water)	-1.836	-1.779	30.1
C=CC(S)SC#N + Cl (hydrogen chloride) ⇌ CC(Cl)C(S)SC#N	-0.674	-0.176	3.0
C=CC(S)SC#N + O (water) ⇌ C=CC(S)SC(N)=O	-1.040	-0.548	9.3
C=CC(S)SC#N + Br (hydrogen bromide) ⇌ CC(Br)C(S)SC#N	-0.745	-0.254	4.3
C=C(NC(C)=O)C1CO1 + ClCl (chlorine) ⇌ C=C(NC(C)=O)C1OC1Cl + Cl (hydrogen chloride)	-1.262	-1.237	20.9
C=C(NC(C)=O)C1CO1 + [H][H] (hydrogen) ⇌ CC(=O)NC(C)C1CO1	-1.201	-0.838	14.2
C=C(NC(C)=O)C1CO1 + O (water) ⇌ C=C(NC(C)=O)C(O)CO	-0.930	-0.448	7.6
C=C(NC(C)=O)C1CO1 + C=CC=C (1,3-butadiene) ⇌ CC(=O)NC1(C2CO2)CC=CCC1	-1.598	-0.930	15.7
C=C(NC(C)=O)C1CO1 + C (methane) ⇌ C=C(NC=O)C1CO1 + CC (ethane)	0.381	0.375	-6.3
C=C(NC(C)=O)C1CO1 + Cl (hydrogen chloride) ⇌ CC(=O)NC(CCl)C1CO1	-0.486	-0.031	0.5
C=C(NC(C)=O)C1CO1 + Cl (hydrogen chloride) ⇌ CC(=O)NC(C)(Cl)C1CO1	-0.576	-0.103	1.7
C=C(NC(C)=O)C1CO1 + O (water) ⇌ C=C(N)C1CO1 + CC(=O)O (acetic acid)	0.054	0.002	-0.0
COOC(=O)CC(N)=O + C (methane) ⇌ CC(N)=O (acetamide) + COOC(C)=O	0.105	-0.077	1.3
COOC(=O)CC(N)=O + [H][H] (hydrogen) ⇌ CO (methanol) + NC(=O)CC(=O)O	-3.188	-3.353	56.7
COOC(=O)CC(N)=O + ClCl (chlorine) ⇌ COOC(=O)C(Cl)C(N)=O + Cl (hydrogen chloride)	-0.950	-0.932	15.7
COOC(=O)CC(N)=O + C (methane) ⇌ CCC(N)=O + COOC=O	0.423	0.285	-4.8
COOC(=O)CC(N)=O + O (water) ⇌ COOC(=O)CC(=O)O + N (ammonia)	0.163	0.151	-2.6
COOC(=O)CC(N)=O + ClCl (chlorine) ⇌ NC(=O)CC(=O)OOCCl + Cl (hydrogen chloride)	-1.264	-1.234	20.9
O=CC(=O)C=O + NO (hydroxylamine) ⇌ O=CC(=O)C=NO + O (water)	-0.805	-0.751	12.7
O=CC(=O)C=O + CO (methanol) ⇌ COC(O)C(=O)C=O	-0.824	-0.284	4.8
O=CC(=O)C=O + CN (methylamine) ⇌ CN=C(C=O)C=O + O (water)	-0.460	-0.416	7.0
O=CC(=O)C=O + OO (hydrogen peroxide) ⇌ O=CC(=O)C(=O)O + O (water)	-3.755	-3.711	62.7
O=CC(=O)C=O + NO (hydroxylamine) ⇌ O=CC(C=O)=NO + O (water)	-0.973	-0.864	14.6
O=CC(=O)C=O + CN (methylamine) ⇌ CN=CC(=O)C=O + O (water)	-0.440	-0.402	6.8
O=CC(=O)C=O + C (methane) ⇌ C=O (formaldehyde) + CC(=O)C=O	-0.090	-0.157	2.7
O=CC(=O)C=O + C#N (hydrogen cyanide) ⇌ N#CC(O)C(=O)C=O	-0.815	-0.341	5.8